Bonds broken and formed, computed (isolated molecules, 298.15 K, bond dissociation enthalpies in kcal/mol, machine-learned potential, ±0.4 kcal/mol):

CC=[N+](C)[O-] + hydrogen chloride, Cl -> chloromethane, CCl + C=[N+](C)[O-]; broken C-C in CC=[N+](C)[O-] 108.2, Cl-H in hydrogen chloride, Cl 103.0; formed C-Cl in chloromethane, CCl 83.6, C-H in C=[N+](C)[O-] 114.4; ΔH 211.2 - 198.0 = 13.2 kcal/mol

C[N+]([O-])=CC(N)=O + methane, C -> CC(=O)C=[N+](C)[O-] + ammonia, N; broken C-N in C[N+]([O-])=CC(N)=O 104.2, C-H in methane, C 104.7; formed C-C in CC(=O)C=[N+](C)[O-] 86.5, N-H in ammonia, N 107.2; ΔH 208.9 - 193.7 = 15.2 kcal/mol

C[N+]([O-])=CCCl + methane, C -> CC(Cl)C=[N+](C)[O-] + hydrogen, [H][H]; broken C-H in C[N+]([O-])=CCCl 77.2, C-H in methane, C 104.7; formed C-C in CC(Cl)C=[N+](C)[O-] 68.6, H-H in hydrogen, [H][H] 104.1; ΔH 181.9 - 172.7 = 9.2 kcal/mol